# Enthalpies of homolysis, calculated (isolated molecules, 298.15 K, from a machine-learned potential, ±0.5 kcal/mol)

## NC(=O)C[SiH3]

bond	radicals formed	enthalpy of homolysis (kcal/mol)
N-H	[NH]C(=O)C[SiH3] + [H]	111.2
C-N	[NH2] + O=[C]C[SiH3]	97.6
C-H	NC(=O)[CH][SiH3] + [H]	95.6
Si-H	NC(=O)C[SiH2] + [H]	92.7
C-C	N[C]=O + [CH2][SiH3]	85.6
C-Si	[CH2]C(N)=O + [SiH3]	83.7

## NC(=O)c1ccc2ccc(C(F)(F)F)nc2c1

bond	radicals formed	enthalpy of homolysis (kcal/mol)
C-F	NC(=O)c1ccc2ccc([C](F)F)nc2c1 + [F]	117.4
C-H	NC(=O)c1ccc2c[c]c(C(F)(F)F)nc2c1 + [H]	114.6
C-H	NC(=O)c1[c]c2nc(C(F)(F)F)ccc2cc1 + [H]	113.4
C-H	NC(=O)c1c[c]c2ccc(C(F)(F)F)nc2c1 + [H]	113.3
C-H	NC(=O)c1ccc2[c]cc(C(F)(F)F)nc2c1 + [H]	113.3
C-H	NC(=O)c1[c]cc2ccc(C(F)(F)F)nc2c1 + [H]	112.7
N-H	[NH]C(=O)c1ccc2ccc(C(F)(F)F)nc2c1 + [H]	111.2
C-C	NC(=O)c1ccc2cc[c]nc2c1 + F[C](F)F	102.7
C-C	N[C]=O + FC(F)(F)c1ccc2cc[c]cc2n1	100.7
C-N	[NH2] + O=[C]c1ccc2ccc(C(F)(F)F)nc2c1	99.0

## CC(=O)Nc1cnc(S(C)(=O)=O)cn1

bond	radicals formed	enthalpy of homolysis (kcal/mol)
C-N	CC([NH])=O + CS(=O)(=O)c1cn[c]cn1	111.6
C-H	CC(=O)Nc1cnc(S(C)(=O)=O)[c]n1 + [H]	110.7
C-H	CC(=O)Nc1[c]nc(S(C)(=O)=O)cn1 + [H]	109.7
N-H	CC(=O)[N]c1cnc(S(C)(=O)=O)cn1 + [H]	106.3
C-H	[CH2]S(=O)(=O)c1cnc(NC(C)=O)cn1 + [H]	104.7
C-H	[CH2]C(=O)Nc1cnc(S(C)(=O)=O)cn1 + [H]	98.1
C-C	[CH3] + CS(=O)(=O)c1cnc(N[C]=O)cn1	90.2
C-N	C[C]=O + CS(=O)(=O)c1cnc([NH])cn1	88.1
C-S	CC(=O)Nc1cn[c]cn1 + C[S](=O)=O	77.0
C-S	CC(=O)Nc1cnc([S](=O)=O)cn1 + [CH3]	73.2

## N#CC=CCC=O

bond	radicals formed	enthalpy of homolysis (kcal/mol)
C-C	[C]#N + [CH]=CCC=O	133.0
C-H	N#CC=[C]CC=O + [H]	110.9
C-H	N#C[C]=CCC=O + [H]	107.9
C-C	[CH]=CC#N + [CH2]C=O	97.0
C-H	N#CC=CC[C]=O + [H]	90.0
C-H	N#CC=C[CH]C=O + [H]	80.0
C-C	[CH2]C=CC#N + [CH]=O	66.0

## Fc1cncc(S)c1

bond	radicals formed	enthalpy of homolysis (kcal/mol)
C-F	[F] + Sc1c[c]cnc1	125.2
C-H	Fc1[c]c(S)cnc1 + [H]	115.3
C-H	Fc1[c]ncc(S)c1 + [H]	109.0
C-H	Fc1cn[c]c(S)c1 + [H]	108.2
C-S	Fc1c[c]cnc1 + [SH]	87.5
S-H	Fc1cncc([S])c1 + [H]	81.3

## COC(=O)CCc1ccccc1

bond	radicals formed	enthalpy of homolysis (kcal/mol)
C-H	COC(=O)CCc1cc[c]cc1 + [H]	112.8
C-H	COC(=O)CCc1c[c]ccc1 + [H]	112.5
C-H	COC(=O)CCc1[c]cccc1 + [H]	112.3
C-C	[CH2]CC(=O)OC + [c]1ccccc1	103.1
C-O	C[O] + O=[C]CCc1ccccc1	100.4
C-H	[CH2]OC(=O)CCc1ccccc1 + [H]	99.5
C-C	CO[C]=O + [CH2]Cc1ccccc1	94.6
C-H	COC(=O)[CH]Cc1ccccc1 + [H]	94.3
C-H	COC(=O)C[CH]c1ccccc1 + [H]	89.9
C-O	[CH3] + [O]C(=O)CCc1ccccc1	87.9
C-C	[CH2]C(=O)OC + [CH2]c1ccccc1	74.4

## CCc1c(C(F)F)ccc2c1C(F)CC(C)C(S)C2

bond	radicals formed	enthalpy of homolysis (kcal/mol)
C-H	CCc1c(C(F)F)c[c]c2c1C(F)CC(C)C(S)C2 + [H]	114.9
C-H	CCc1c(C(F)F)[c]cc2c1C(F)CC(C)C(S)C2 + [H]	114.2
C-F	CCc1c([CH]F)ccc2c1C(F)CC(C)C(S)C2 + [F]	108.1
C-C	CCc1[c]ccc2c1C(F)CC(C)C(S)C2 + F[CH]F	104.4
C-H	[CH2]C1CC(F)c2c(ccc(C(F)F)c2CC)CC1S + [H]	102.5
C-F	CCc1c(C(F)F)ccc2c1[CH]CC(C)C(S)C2 + [F]	102.0
C-H	[CH2]Cc1c(C(F)F)ccc2c1C(F)CC(C)C(S)C2 + [H]	101.9
C-C	[CH2]C + CC1CC(F)c2[c]c(C(F)F)ccc2CC1S	100.1
C-H	CCc1c(C(F)F)ccc2c1C(F)[CH]C(C)C(S)C2 + [H]	98.0
C-H	CCc1c([C](F)F)ccc2c1C(F)CC(C)C(S)C2 + [H]	97.7
C-H	CCc1c(C(F)F)ccc2c1C(F)C[C](C)C(S)C2 + [H]	96.2
C-H	CCc1c(C(F)F)ccc2c1C(F)CC(C)[C](S)C2 + [H]	95.9
C-H	C[CH]c1c(C(F)F)ccc2c1C(F)CC(C)C(S)C2 + [H]	94.5
C-H	CCc1c(C(F)F)ccc2c1[C](F)CC(C)C(S)C2 + [H]	92.7
C-H	CCc1c(C(F)F)ccc2c1C(F)CC(C)C(S)[CH]2 + [H]	91.7
C-C	CCc1c(C(F)F)ccc2c1C(F)C[CH]C(S)C2 + [CH3]	89.8
S-H	CCc1c(C(F)F)ccc2c1C(F)CC(C)C([S])C2 + [H]	88.7
C-C	[CH3] + [CH2]c1c(C(F)F)ccc2c1C(F)CC(C)C(S)C2	80.3
C-S	CCc1c(C(F)F)ccc2c1C(F)CC(C)[CH]C2 + [SH]	74.2

## CC(C)(C)COC(=O)OCC=O

bond	radicals formed	enthalpy of homolysis (kcal/mol)
C-O	CC(C)(C)C[O] + O=[C]OCC=O	103.7
C-H	[CH2]C(C)(C)COC(=O)OCC=O + [H]	102.4
C-O	CC(C)(C)CO[C]=O + [O]CC=O	102.1
C-H	CC(C)(C)[CH]OC(=O)OCC=O + [H]	99.7
C-O	[CH2]C(C)(C)C + [O]C(=O)OCC=O	93.0
C-H	CC(C)(C)COC(=O)OC[C]=O + [H]	89.7
C-H	CC(C)(C)COC(=O)O[CH]C=O + [H]	89.3
C-C	C[C](C)C + [CH2]OC(=O)OCC=O	88.9
C-C	[CH3] + C[C](C)COC(=O)OCC=O	88.5
C-C	[CH2]OC(=O)OCC(C)(C)C + [CH]=O	81.3
C-O	CC(C)(C)COC([O])=O + [CH2]C=O	80.1